Reaction energies (computed, isolated molecules, 298.15 K, machine-learned potential, ±0.02 eV)

| reaction | ΔH (eV) |
| --- | --- |
| NC1CCN1 + ClCl (chlorine) ⇌ NC1NCC1Cl + Cl (hydrogen chloride) | -1.306 |
| NC1CCN1 + ClCl (chlorine) ⇌ NC1CC(Cl)N1 + Cl (hydrogen chloride) | -1.515 |